# Bonds broken and formed, computed (isolated molecules, 298.15 K, bond dissociation enthalpies in kJ/mol, ±2 kJ/mol)

CC(=O)Oc1coc(C2CC2)n1 + Cl (hydrogen chloride) -> CC(=O)Oc1coc(C2(Cl)CC2)n1 + [H][H] (hydrogen); broken C-H in CC(=O)Oc1coc(C2CC2)n1 419, Cl-H in Cl (hydrogen chloride) 431; formed C-Cl in CC(=O)Oc1coc(C2(Cl)CC2)n1 335, H-H in [H][H] (hydrogen) 435; ΔH 850 - 770 = 80 kJ/mol

CCCC(=O)C=CCBr + BrBr (bromine) -> BrC=CCBr + CCCC(=O)Br; broken C-C in CCCC(=O)C=CCBr 403, Br-Br in BrBr (bromine) 192; formed C-Br in BrC=CCBr 338, C-Br in CCCC(=O)Br 293; ΔH 595 - 631 = -36 kJ/mol